Tautomeric equilibria (calculated, gas phase, 298.15 K, machine-learned potential, ±0.02 eV):

tautomer A: tautomer B; ΔH (A to B) (eV); ΔG (A to B) (eV); B at equilibrium (%)
CC(C)CNC(=O)C(N)F: CC(C)CNC(O)=C(N)F; 1.343; 1.340; <1
CC(C)CNC(=O)C(N)F: CC(C)CNC(O)C(=N)F; 0.872; 0.876; <1
CC(C)CNC(=O)C(N)F: CC(C)CN=C(O)C(N)F; 0.641; 0.644; <1
COc1cc(CCO)n[nH]1: COc1cc(CCO)[nH]n1; -0.068; -0.083; 96
CC(=O)NCNC(=O)NCCO: CC(=O)NCNC(O)=NCCO; 0.760; 0.747; <1
CC(=O)NCNC(=O)NCCO: CC(O)=NCNC(O)=NCCO; 1.420; 1.427; <1
CC(=O)NCNC(=O)NCCO: C=C(O)NCN=C(O)NCCO; 1.877; 1.923; <1
CC(=O)NCNC(=O)NCCO: CC(=O)NCN=C(O)NCCO; 0.593; 0.622; <1
CCCC(=O)Nc1cccc(SC)c1: CCCC(O)=Nc1cccc(SC)c1; 0.510; 0.520; <1
CCCC(=O)Nc1cccc(SC)c1: CCC=C(O)Nc1cccc(SC)c1; 1.048; 1.036; <1
CN(CCN)C(=O)CO: CN(CCN)C(O)=CO; 1.137; 1.166; <1
CN(CCN)C(=O)CO: CN(CCN)C(O)C=O; 0.802; 0.795; <1
O=[N+]([O-])C1CCCC(F)N1: [O-][N+](O)=C1CCCC(F)N1; 0.372; 0.348; <1
CSCNC(=O)c1cccc(N)c1: CSCN=C(O)c1cccc(N)c1; 0.526; 0.532; <1
C[Si](C)(C)CC=O: C[Si](C)(C)C=CO; 0.367; 0.375; <1
CC(=O)CC1=CCC1: C=C(O)C=C1CCC1; 0.314; 0.360; <1
CC(=O)CC1=CCC1: C=C(O)CC1=CCC1; 0.491; 0.528; <1
CC(=O)CC1=CCC1: CC(O)=CC1=CCC1; 0.210; 0.252; <1
CC(=O)CC1=CCC1: CC(=O)C=C1CCC1; -0.192; -0.177; >99
O=CCC#Cc1ccco1: OC=CC#Cc1ccco1; 0.022; 0.053; 11
C=CCCSC(=O)CCC(=O)O: C=CCCSC(O)=CCC(=O)O; 0.875; 0.874; <1
C=CCCSC(=O)CCC(=O)O: C=CCCSC(=O)CC=C(O)O; 0.943; 0.947; <1
C=CCCSC(=O)CCC(=O)O: C=CCCSC(O)=CC=C(O)O; 1.587; 1.618; <1
C=CC1CCCCC1C=O: C=CC1CCCCC1=CO; 0.360; 0.380; <1